Reaction energies, computed (isolated molecules, 298.15 K, ±3 kJ/mol)

| reaction | reaction enthalpy (kJ/mol) | Gibbs energy of reaction (kJ/mol) |
| --- | --- | --- |
| CC(C)c1cccnc1C#N + chlorine, ClCl -> CC(C)(Cl)c1cccnc1C#N + hydrogen chloride, Cl | -118.7 | -113.0 |
| CC(C)c1cccnc1C#N + nitric acid, O[N+](=O)[O-] -> CC(C)c1c([N+](=O)[O-])ccnc1C#N + water, O | -91.3 | -85.1 |
| CC(C)c1cccnc1C#N + water, O -> CC(C)c1cccnc1C(N)=O | -87.3 | -37.4 |
| CC(C)c1cccnc1C#N + chlorine, ClCl -> CC(CCl)c1cccnc1C#N + hydrogen chloride, Cl | -119.8 | -115.9 |
| CC(=O)Nc1ccc(Cl)nc1 + chlorine, ClCl -> CC(=O)Nc1cnc(Cl)cc1Cl + hydrogen chloride, Cl | -119.0 | -116.3 |
| CC(=O)Nc1ccc(Cl)nc1 + nitric acid, O[N+](=O)[O-] -> CC(=O)Nc1cnc(Cl)cc1[N+](=O)[O-] + water, O | -108.3 | -100.8 |
| CC(=O)Nc1ccc(Cl)nc1 + nitric acid, O[N+](=O)[O-] -> CC(=O)Nc1cnc(Cl)c([N+](=O)[O-])c1 + water, O | -89.2 | -83.6 |
| CC(=O)Nc1ccc(Cl)nc1 + chlorine, ClCl -> O=C(CCl)Nc1ccc(Cl)nc1 + hydrogen chloride, Cl | -111.3 | -106.1 |
| CCC=CCC(C)C + methane, C -> propane, CCC + CCC=CCC | 20.1 | 13.7 |
| CCC=CCC(C)C + chlorine, ClCl -> CCC=CCC(C)(C)Cl + hydrogen chloride, Cl | -141.3 | -136.8 |
| CCC=CCC(C)C + hydrogen chloride, Cl -> CCCC(Cl)CC(C)C | -65.8 | -19.5 |
| CCC=CCC(C)C + chlorine, ClCl -> CC(C)CC=CCCCl + hydrogen chloride, Cl | -121.4 | -117.9 |
| NCC1CCC(=O)C(C(N)=O)C1 + hydrogen, [H][H] -> NCC1CCC(O)C(C(N)=O)C1 | -67.3 | -26.6 |
| NCC1CCC(=O)C(C(N)=O)C1 + chlorine, ClCl -> NCC1CC(C(N)=O)C(=O)CC1Cl + hydrogen chloride, Cl | -130.9 | -127.5 |
| NCC1CCC(=O)C(C(N)=O)C1 + water, O -> NCC1CCC(O)(O)C(C(N)=O)C1 | -39.5 | 12.2 |
| NCC1CCC(=O)C(C(N)=O)C1 + methane, C -> CC1CC(CN)CCC1=O + formamide, NC=O | 37.5 | 27.2 |
| C#CC1CCCNCC1 + methane, C -> acetylene, C#C + CC1CCCNCC1 | 28.1 | 28.9 |
| C#CC1CCCNCC1 + chlorine, ClCl -> C#CC1CCNCCC1Cl + hydrogen chloride, Cl | -124.8 | -122.2 |
| C#CC1CCCNCC1 + hydrogen, [H][H] -> C=CC1CCCNCC1 | -166.1 | -129.6 |
| C#CC1CCCNCC1 + chlorine, ClCl -> C#CC1CCCNCC1Cl + hydrogen chloride, Cl | -130.6 | -127.2 |